Tautomers, computed (isolated molecules, 298.15 K, machine-learned potential, ±0.4 kcal/mol)

tautomer A: tautomer B, ΔH (A to B) (kcal/mol), ΔG (A to B) (kcal/mol)
O=C(CCO)CCO: OCC=C(O)CCO, 10.6, 10.1